**Bond dissociation enthalpy by substituent (computed, gas phase, 298.15 K, ±2 kJ/mol)**

substituent: molecule | product | bond dissociation enthalpy (kJ/mol)
ethynyl: C#CCPOc1ccccc1 | C#C[CH2] + [PH]Oc1ccccc1 | 250.2
phenyl: c1ccc(CPOc2ccccc2)cc1 | [CH2]c1ccccc1 + [PH]Oc1ccccc1 | 252.7
acetoxy: CC(=O)OCPOc1ccccc1 | [CH2]OC(C)=O + [PH]Oc1ccccc1 | 286.8
ethyl: CCCPOc1ccccc1 | [CH2]CC + [PH]Oc1ccccc1 | 294.9
2-oxopropyl: CC(=O)CCPOc1ccccc1 | [CH2]CC(C)=O + [PH]Oc1ccccc1 | 297.1
H: CPOc1ccccc1 | [CH3] + [PH]Oc1ccccc1 | 299.9
methylsulfonyl: CS(=O)(=O)CPOc1ccccc1 | [CH2]S(C)(=O)=O + [PH]Oc1ccccc1 | 309.8

H: C#CCCc1ccccc1 | C#C[CH2] + [CH2]c1ccccc1 | 278.7
isopropyl: C#CCCc1cccc(C(C)C)c1 | C#C[CH2] + [CH2]c1cccc(C(C)C)c1 | 278.7
methyl: C#CCCc1cccc(C)c1 | C#C[CH2] + [CH2]c1cccc(C)c1 | 278.7
hydroxy: C#CCCc1cccc(O)c1 | C#C[CH2] + [CH2]c1cccc(O)c1 | 278.8
aminomethyl: C#CCCc1cccc(CN)c1 | C#C[CH2] + [CH2]c1cccc(CN)c1 | 278.8
ethyl: C#CCCc1cccc(CC)c1 | C#C[CH2] + [CH2]c1cccc(CC)c1 | 278.9
bromo: C#CCCc1cccc(Br)c1 | C#C[CH2] + [CH2]c1cccc(Br)c1 | 279.0
mercapto: C#CCCc1cccc(S)c1 | C#C[CH2] + [CH2]c1cccc(S)c1 | 279.0
hydroxymethyl: C#CCCc1cccc(CO)c1 | C#C[CH2] + [CH2]c1cccc(CO)c1 | 279.0
cyclopropyl: C#CCCc1cccc(C2CC2)c1 | C#C[CH2] + [CH2]c1cccc(C2CC2)c1 | 279.1
tert-butyl: C#CCCc1cccc(C(C)(C)C)c1 | C#C[CH2] + [CH2]c1cccc(C(C)(C)C)c1 | 279.1
trifluoromethyl: C#CCCc1cccc(C(F)(F)F)c1 | C#C[CH2] + [CH2]c1cccc(C(F)(F)F)c1 | 279.4
amino: C#CCCc1cccc(N)c1 | C#C[CH2] + [CH2]c1cccc(N)c1 | 279.5
ethynyl: C#CCCc1cccc(C#C)c1 | C#C[CH2] + C#Cc1cccc([CH2])c1 | 279.5
phenyl: C#CCCc1cccc(-c2ccccc2)c1 | C#C[CH2] + [CH2]c1cccc(-c2ccccc2)c1 | 279.8
acetyl: C#CCCc1cccc(C(C)=O)c1 | C#C[CH2] + [CH2]c1cccc(C(C)=O)c1 | 279.9
carboxy: C#CCCc1cccc(C(=O)O)c1 | C#C[CH2] + [CH2]c1cccc(C(=O)O)c1 | 280.2
cyano: C#CCCc1cccc(C#N)c1 | C#C[CH2] + [CH2]c1cccc(C#N)c1 | 280.4
dimethylamino: C#CCCc1cccc(N(C)C)c1 | C#C[CH2] + [CH2]c1cccc(N(C)C)c1 | 280.5
benzyl: C#CCCc1cccc(Cc2ccccc2)c1 | C#C[CH2] + [CH2]c1cccc(Cc2ccccc2)c1 | 280.6

4-pyridyl: Nc1ccc(C(=C=O)Cc2ccncc2)cc1 | Nc1ccc([C]=C=O)cc1 + [CH2]c1ccncc1 | 290.4
carbamoyl: NC(=O)CC(=C=O)c1ccc(N)cc1 | [CH2]C(N)=O + Nc1ccc([C]=C=O)cc1 | 326.8
phenoxy: Nc1ccc(C(=C=O)COc2ccccc2)cc1 | Nc1ccc([C]=C=O)cc1 + [CH2]Oc1ccccc1 | 329.1
H: CC(=C=O)c1ccc(N)cc1 | [CH3] + Nc1ccc([C]=C=O)cc1 | 336.8
methoxymethyl: COCCC(=C=O)c1ccc(N)cc1 | [CH2]COC + Nc1ccc([C]=C=O)cc1 | 338.0
methylsulfonyl: CS(=O)(=O)CC(=C=O)c1ccc(N)cc1 | [CH2]S(C)(=O)=O + Nc1ccc([C]=C=O)cc1 | 348.1